Relaxed molecules, computed positions (Å). Atoms in the order of the SMILES, hydrogens last

COc1ccc([C@H]2C[C@H]2/C=C\B(O)O)cc1

Positions:
C1 -3.149 -3.895 -1.634
O2 -2.935 -3.153 -0.450
C3 -1.760 -2.472 -0.355
C4 -0.786 -2.441 -1.345
C5 0.380 -1.701 -1.135
C6 0.593 -0.993 0.039
C7 1.844 -0.224 0.283
C8 2.516 0.537 -0.810
C9 1.834 1.300 0.305
C10 0.585 2.005 -0.008
C11 0.154 3.159 0.535
B12 0.851 4.030 1.616
O13 0.292 5.205 2.054
O14 2.042 3.678 2.182
C15 -0.404 -1.039 1.024
C16 -1.564 -1.766 0.835
H17 -4.122 -4.362 -1.523
H18 -2.386 -4.666 -1.758
H19 -3.153 -3.247 -2.512
H20 -0.911 -2.979 -2.272
H21 1.137 -1.685 -1.908
H22 2.503 -0.657 1.025
H23 2.029 0.557 -1.775
H24 3.595 0.558 -0.843
H25 2.472 1.766 1.038
H26 -0.037 1.520 -0.755
H27 -0.802 3.515 0.160
H28 -0.540 5.406 1.629
H29 2.319 4.334 2.825
H30 -0.264 -0.485 1.942
H31 -2.336 -1.799 1.590

FC(F)(F)/C=C/C=C/C=C\c1ccccc1

Positions:
F1 3.640 3.342 -3.704
C2 2.531 2.605 -3.867
F3 1.999 2.974 -5.043
F4 2.915 1.331 -3.990
C5 1.574 2.817 -2.749
C6 1.116 1.821 -1.981
C7 0.185 2.020 -0.894
C8 -0.276 1.009 -0.131
C9 -1.236 1.204 0.932
C10 -1.700 0.260 1.777
C11 -1.271 -1.141 1.867
C12 -2.231 -2.131 2.099
C13 -1.870 -3.469 2.187
C14 -0.534 -3.840 2.065
C15 0.435 -2.862 1.864
C16 0.071 -1.525 1.770
H17 1.268 3.844 -2.604
H18 1.453 0.809 -2.170
H19 -0.146 3.035 -0.697
H20 0.060 0.001 -0.342
H21 -1.650 2.202 1.018
H22 -2.495 0.549 2.454
H23 -3.270 -1.845 2.199
H24 -2.627 -4.221 2.355
H25 -0.250 -4.880 2.140
H26 1.477 -3.140 1.794
H27 0.834 -0.768 1.650